Calculated proton affinities (isolated molecules, 298.15 K, from a machine-learned potential, ±1.8 kJ/mol):

FC(F)(F)c1ccc(C2COO2)cc1:

| ion formed | atom | proton affinity (kJ/mol) |
| --- | --- | --- |
| FC(F)(F)c1ccc(C2CO[OH+]2)cc1 | O | 764.4 |
| FC(F)(F)c1ccc(C2C[OH+]O2)cc1 | O | 741.2 |

FC(F)C1COO1:

| ion formed | atom | proton affinity (kJ/mol) |
| --- | --- | --- |
| FC(F)C1C[OH+]O1 | O | 721.7 |
| FC(F)C1CO[OH+]1 | O | 711.6 |

N#CCC1COO1:

| ion formed | atom | proton affinity (kJ/mol) |
| --- | --- | --- |
| [NH+]#CCC1COO1 | N | 783.7 |
| N#CCC1C[OH+]O1 | O | 740.9 |
| N#CCC1CO[OH+]1 | O | 723.1 |

O=C(O)C1COO1:

| ion formed | atom | proton affinity (kJ/mol) |
| --- | --- | --- |
| OC(=[OH+])C1COO1 | O | 783.5 |
| O=C(O)C1CO[OH+]1 | O | 754.1 |
| O=C(O)C1C[OH+]O1 | O | 747.1 |
| O=C([OH2+])C1COO1 | O | 701.6 |

O=CC1COO1:

| ion formed | atom | proton affinity (kJ/mol) |
| --- | --- | --- |
| [OH+]=CC1COO1 | O | 764.2 |
| O=CC1CO[OH+]1 | O | 748.8 |
| O=CC1C[OH+]O1 | O | 732.5 |

O=[N+]([O-])c1ccc(C2COO2)cc1:

| ion formed | atom | proton affinity (kJ/mol) |
| --- | --- | --- |
| O=[N+]([O-])c1ccc(C2CO[OH+]2)cc1 | O | 750.2 |
| O=[N+]([O-])c1ccc(C2C[OH+]O2)cc1 | O | 730.1 |

OB(O)C1COO1:

| ion formed | atom | proton affinity (kJ/mol) |
| --- | --- | --- |
| OB(O)C1CO[OH+]1 | O | 760.4 |
| OB(O)C1C[OH+]O1 | O | 749.1 |
| OB([OH2+])C1COO1 | O | 705.8 |

OCCC1COO1:

| ion formed | atom | proton affinity (kJ/mol) |
| --- | --- | --- |
| [OH2+]CCC1COO1 | O | 841.1 |
| OCCC1CO[OH+]1 | O | 838.3 |

c1cc(C2COO2)ccn1:

| ion formed | atom | proton affinity (kJ/mol) |
| --- | --- | --- |
| c1cc(C2COO2)cc[nH+]1 | N | 928.1 |
| c1cc(C2CO[OH+]2)ccn1 | O | 755.7 |
| c1cc(C2C[OH+]O2)ccn1 | O | 737.9 |

c1ccc(CC2COO2)cc1:

| ion formed | atom | proton affinity (kJ/mol) |
| --- | --- | --- |
| c1ccc(CC2CO[OH+]2)cc1 | O | 801.4 |
| c1ccc(CC2C[OH+]O2)cc1 | O | 798.0 |

c1ccc(OC2COO2)cc1:

| ion formed | atom | proton affinity (kJ/mol) |
| --- | --- | --- |
| c1ccc([OH+]C2COO2)cc1 | O | 766.9 |
| c1ccc(OC2C[OH+]O2)cc1 | O | 751.1 |

C#CC1COOC1:

| ion formed | atom | proton affinity (kJ/mol) |
| --- | --- | --- |
| C#CC1CO[OH+]C1 | O | 755.4 |